# Calculated bond lengths and angles of CC[C@@H]1CCC=C1C(=O)O (isolated molecules, atoms numbered as in the SMILES, hydrogens last)

bond: length (Å)
C1-C2: 1.522
C2-C3: 1.531
C3-C4: 1.544
C4-C5: 1.541
C5-C6: 1.501
C6=C7: 1.338
C7-C8: 1.469
C8=O9: 1.208
C8-O10: 1.352
C7-C3: 1.509

angle: value (degrees)
C1-C2-C3: 112.7
C2-C3-C4: 113.5
C2-C3-C7: 111.1
C4-C3-C7: 101.6
C3-C4-C5: 105.7
C4-C5-C6: 102.9
C5-C6-C7: 111.2
C6-C7-C8: 125.7
C6-C7-C3: 112.5
C8-C7-C3: 121.7
C7-C8-O9: 124.4
C7-C8-O10: 113.4
O9-C8-O10: 122.2